A distorted molecule: computed positions (Å) and forces (kcal/mol/Å, ±0.2); atoms in the order of the SMILES, hydrogens last

# C=C/C=C/C=C/C=C/C(F)F

Energy above the relaxed shape: 189.3 kcal/mol

Positions:
C1 2.506 -3.705 2.041
C2 1.654 -3.534 1.328
C3 1.481 -2.069 1.228
C4 0.613 -1.490 0.193
C5 0.109 0.039 0.277
C6 -0.619 0.572 -0.714
C7 -0.917 1.762 -0.746
C8 -1.919 2.391 -1.403
C9 -1.982 3.896 -1.584
F10 -1.779 4.369 -2.808
F11 -3.423 4.070 -1.499
H12 2.845 -5.010 2.191
H13 3.106 -3.366 2.886
H14 1.213 -4.179 0.654
H15 1.905 -1.416 1.821
H16 -0.036 -2.245 -0.283
H17 0.752 0.544 0.881
H18 -1.299 -0.247 -1.344
H19 -0.352 2.597 0.134
H20 -2.439 1.888 -2.250
H21 -1.421 4.442 -0.985

Forces:
C1 408.3 -273.9 359.1
C2 -304.0 184.7 -271.6
C3 -158.8 -8.8 -174.9
C4 -3.5 7.6 95.3
C5 48.6 -143.1 -55.1
C6 -0.6 -316.9 -5.5
C7 -52.2 352.1 54.2
C8 26.7 17.9 -62.1
C9 -128.8 -92.6 -53.0
F10 22.6 -7.4 -26.7
F11 35.9 17.5 22.1
H12 -18.5 73.2 -12.5
H13 -12.7 33.7 -21.2
H14 -23.3 -24.8 -25.0
H15 57.7 62.7 74.7
H16 10.5 16.4 -8.4
H17 28.1 46.8 41.7
H18 46.6 51.6 27.9
H19 -30.3 -60.8 -61.4
H20 3.2 3.2 22.2
H21 44.6 60.8 80.2